Isomers, computed (gas phase, 298.15 K):

**C7H8O2 (±0.4 kcal/mol)**

{"isomer": "C=CC1=C[C@H](C(=O)O)C1", "relative_enthalpy_kcal_per_mol": 0.0}
{"isomer": "C#C/C(C)=C\\CC(=O)O", "relative_enthalpy_kcal_per_mol": 4.2}
{"isomer": "C#CC[C@H](O)[C@H](O)C#C", "relative_enthalpy_kcal_per_mol": 55.1}
{"isomer": "CC#C[C@H]1C=CCOO1", "relative_enthalpy_kcal_per_mol": 87.6}

**C6H9NO5 (±0.2 kcal/mol)**

{"isomer": "O=C(/C=C(\\O)[N+](=O)[O-])CCCO", "relative_enthalpy_kcal_per_mol": 0.0}
{"isomer": "O=C(/C=C(/O)[N+](=O)[O-])CCCO", "relative_enthalpy_kcal_per_mol": 9.1}

**C8H18N2O2 (±0.5 kcal/mol)**

{"isomer": "CC(C)CNC(=O)[C@H](N)CCO", "relative_enthalpy_kcal_per_mol": 0.0}
{"isomer": "CC(C)CNC(=O)OCN(C)C", "relative_enthalpy_kcal_per_mol": 5.0}
{"isomer": "CC(C)[C@H](N)C(=O)OCN(C)C", "relative_enthalpy_kcal_per_mol": 12.2}
{"isomer": "COCCN(C)C(=O)CN(C)C", "relative_enthalpy_kcal_per_mol": 35.0}
{"isomer": "CN[C@H]1COCC[C@]1(NC)OC", "relative_enthalpy_kcal_per_mol": 42.0}